**Bonds broken and formed, calculated (isolated molecules, 298.15 K, bond dissociation enthalpies in kJ/mol, ±1.8 kJ/mol)**

NCCOO + Cl -> OOCCCl + N: ΔH -2.9 kJ/mol
  broken: C-N in NCCOO 369.2, Cl-H in Cl 431.1
  formed: C-Cl in OOCCCl 354.6, N-H in N 448.6